Enthalpies of isomers, computed (gas phase, 298.15 K)

**C9H14BNO5S (±0.012 eV)**

isomer: ΔH relative to the lowest isomer listed (eV)
- COc1coc(O[C@@H]2CCSC[C@@H]2B(O)O)n1: 0.063
- COc1coc(O[C@@H]2CCSC[C@H]2B(O)O)n1: 0.000

**C17H22N4O2 (±0.04 eV)**

- OC#CC(=C/c1nnno1)/N=C\[C@@H]1CCCCC[C@@H]2CCC[C@H]21: 5.261
- CCOCc1ncc2cc([C@@H](O)[C@@H]3C[C@H]4[C@@H]3N[C@H]4C)cnc2n1: 2.294
- c1cnc(Oc2cc(NC[C@@]34CCCC[C@@H]3CCC4)no2)cn1: 2.108
- CC[C@@H]1CC[C@H]2CC[C@@H](C(=O)C/C=N/O)[C@@H]2c2c(C#N)n[nH]c21: 2.097
- CC(C)[C@@H]1COC[C@H]1C(=O)c1cncnc1CCn1cccn1: 1.293
- CCN(c1ccc(C(C)(C)C)nc1)c1cc(C(=O)OC)cnn1: 1.051
- O=C(C[C@@H]1CNCO[C@@H]2CCCC[C@@H]12)c1cc2[nH]cnc2cn1: 0.232
- CC(C)c1nc(C#N)nc(C=O)c1C(=O)N[C@@H]1CCCC[C@H]1C: 0.000

**C9H12OS (±0.02 eV)**

- C#C[C@@H](C=C)OC/C=C/SC: 3.771
- CC#C[C@@H]1C[C@@H]1/C=C/[S@@](C)=O: 3.762
- C=C[C@@H](CO)S/C=C\C#CC: 2.923
- C=C/C=C/C=C/C=C/[S@@](C)=O: 2.626
- CC[C@@H](O)/C=C/c1cccs1: 0.694
- O[C@@H]1CC[C@H](c2cccs2)C1: 0.261
- CCCC(=O)Cc1cccs1: 0.216
- O[C@@H](CS)Cc1ccccc1: 0.000

**C10H8F3NO4 (±0.012 eV)**

- O=[N+]([O-])c1ccc(/C=C/OCOC(F)(F)F)cc1: 0.023
- O=[N+]([O-])c1ccc(/C=C\OCOC(F)(F)F)cc1: 0.000

**C7H10O3 (±0.009 eV)**

- CO[C@@H](C=O)/C=C\[C@@H]1CO1: 0.038
- CO[C@@H](C=O)/C=C\[C@H]1CO1: 0.034
- CO[C@@H](C=O)/C=C/[C@H]1CO1: 0.002
- CO[C@@H](C=O)/C=C/[C@@H]1CO1: 0.000

**C15H20O2 (±0.012 eV)**

- CC(C)(C)[C@@H]1C(=O)OC[C@@H]1Cc1ccccc1: 0.129
- CC(C)(C)[C@@H]1C(=O)OC[C@H]1Cc1ccccc1: 0.000

**C14H28N4S (±0.04 eV)**

- CN[C@@H]1CSC[C@@H](NC[C@@]23CCC[C@@H]2N3)[C@H]1N(C)C: 1.405
- N[C@@]1(NC[C@@H]2CC[C@H]3CNC[C@H]3C2)CCSCNC1: 0.000

**C11H16 (±0.02 eV)**

- C#C/C(=C\C(C)(C)C)C1CC1: 1.467
- C=CC/C(=C\C1CC1)C1CC1: 1.416
- C=C(C)C=C(C1CC1)C1CC1: 1.309
- CC#C/C=C(\C(C)C)C1CC1: 1.258
- C=CC/C=C(/CC=C)C1CC1: 1.206
- C=C/C=C(/C1CCC1)C1CC1: 1.204
- C=C(C)/C=C(/C(=C)C)C1CC1: 0.814
- C1=C(C2CCC2)[C@@H]2CC[C@H]1C2: 0.000